# Conformers (computed, isolated molecules, atoms numbered as in the SMILES, hydrogens last, machine-learned potential, ±0.004 eV)

## C1CC[C@]23NCC[C@H]2NC[C@@H]3C1

conformer: shape | relative energy (eV)
1: N5 on C4 equatorial; C8 on C4 axial; C10 on C11 equatorial | 0.000
2: N5 on C4 axial; C8 on C4 equatorial; C10 on C11 axial | 0.048
3: N5 on C4 axial; C8 on C4 equatorial; C10 on C11 axial | 0.084
4: differs in other angles | 0.117
5: differs in other angles | 0.154

## C1CC[C@]23NCC[C@@H]2NC[C@H]3C1

1: N5 on C4 axial; C8 on C4 equatorial; C10 on C11 equatorial | 0.000
2: differs in other angles | 0.052
3: differs in other angles | 0.080

## C1CC[C@]23NCC[C@@H]2NC[C@@H]3C1

1: N5 on C4 axial; C8 on C4 equatorial; C10 on C11 axial | 0.000
2: N5 on C4 axial; C8 on C4 equatorial; C10 on C11 axial | 0.029
3: differs in other angles | 0.178
4: differs in other angles | 0.249

## CNc1c(OC)c[nH]c1NC(=O)[C@]1(Cl)CCc2[nH]nnc2C1

1: C1-N2-C3-C4 66°; C3-C4-O5-C6 180°; N8-C9-N10-C11 -1°; C9-N10-C11-O12 0°; N10-C11-C13-Cl14 -1°; hydrogen bond N8-H···O12 2.09 Å | 0.000
2: C1-N2-C3-C4 -66°; C3-C4-O5-C6 -179°; N8-C9-N10-C11 1°; C9-N10-C11-O12 1°; N10-C11-C13-Cl14 -1°; hydrogen bond N8-H···O12 2.09 Å | 0.001
3: C1-N2-C3-C4 -65°; C3-C4-O5-C6 -178°; N8-C9-N10-C11 4°; C9-N10-C11-O12 -1°; N10-C11-C13-Cl14 -69°; hydrogen bond N8-H···O12 2.11 Å | 0.085
4: C1-N2-C3-C4 -66°; C3-C4-O5-C6 -178°; N8-C9-N10-C11 6°; C9-N10-C11-O12 -1°; N10-C11-C13-Cl14 -64°; hydrogen bond N8-H···O12 2.12 Å | 0.086